Bonds broken and formed (computed, isolated molecules, 298.15 K, bond dissociation enthalpies in kJ/mol, machine-learned potential, ±1.9 kJ/mol):

C=CCC(=O)NC + hydrogen chloride, Cl → CNC(=O)CCl + ethylene, C=C; broken C-C in C=CCC(=O)NC 403.6, Cl-H in hydrogen chloride, Cl 431.1; formed C-Cl in CNC(=O)CCl 336.9, C-H in ethylene, C=C 462.1; ΔH 834.7 - 799.0 = 35.7 kJ/mol